## Conformers (computed, gas phase, atoms numbered as in the SMILES, hydrogens last, ±0.1 kcal/mol)

### Oc1ccc(Cl)o1

| conformer | shape | energy above the lowest (kcal/mol) |
| --- | --- | --- |
| 1 | H8-O1-C2-C3 179° | 0.00 |
| 2 | H8-O1-C2-C3 0° | 0.84 |

### C[C@H](C#N)C=O

| conformer | shape | energy above the lowest (kcal/mol) |
| --- | --- | --- |
| 1 | C1-C2-C5-O6 -12° | 0.00 |
| 2 | C1-C2-C5-O6 122° | 1.42 |